Computed heats of reaction (isolated molecules, 298.15 K, from a machine-learned potential, ±3 kJ/mol):

reaction                                               ΔH (kJ/mol)  ΔG (kJ/mol)
CCC(O)CS(C)(=O)=O → CCC(=O)CS(C)(=O)=O + [H][H]        67.2         28.1
CCC(O)CS(C)(=O)=O + C → CCC + CS(=O)(=O)CCO            30.7         23.2
CCC(O)CS(C)(=O)=O + C → CCC(C)O + CS(C)(=O)=O          20.7         10.8
CCC(O)CS(C)(=O)=O → CCC=CS(C)(=O)=O + O                57.5         8.3
CCC(O)CS(C)(=O)=O + ClCl → CCC(O)C(Cl)S(C)(=O)=O + Cl  -104.5       -101.7
CCC(O)CS(C)(=O)=O → CC=CCS(C)(=O)=O + O                45.6         -5.1
CCC(O)CS(C)(=O)=O + ClCl → CC(Cl)C(O)CS(C)(=O)=O + Cl  -128.1       -124.7